Conformers (calculated, isolated molecules, atoms numbered as in the SMILES, hydrogens last, ±0.1 kcal/mol)

**C=C[C@H]1CCC=C[C@@H]1C(F)F**

conformer,shape,energy above the lowest (kcal/mol)
1,C1-C2-C3-C4 115°; C7-C8-C9-F10 57°,0.00
2,C1-C2-C3-C4 -115°; C7-C8-C9-F10 58°,0.07
3,C1-C2-C3-C4 -107°; C7-C8-C9-F10 61°,0.22
4,C1-C2-C3-C4 114°; C7-C8-C9-F10 -62°,0.85
5,C1-C2-C3-C4 -113°; C7-C8-C9-F10 57°,0.86

**C=C[C@H]1CCC=C[C@H]1C(N)=O**

conformer,shape,energy above the lowest (kcal/mol)
1,C1-C2-C3-C4 120°; C7-C8-C9-N10 18°; C8-C9-N10-H23 14°,0.00
2,C1-C2-C3-C4 125°; C7-C8-C9-N10 -122°; C8-C9-N10-H23 -13°,0.00
3,C1-C2-C3-C4 0°; C7-C8-C9-N10 39°; C8-C9-N10-H23 -175°,0.07
4,C1-C2-C3-C4 -12°; C7-C8-C9-N10 -123°; C8-C9-N10-H23 -171°,0.92
5,C1-C2-C3-C4 -114°; C7-C8-C9-N10 177°; C8-C9-N10-H23 -172°,1.26